## Computed reaction enthalpies from bond strengths (isolated molecules, 298.15 K, bond dissociation enthalpies in kJ/mol, ±2 kJ/mol)

CS(=O)(=O)OCCCO + hydrogen peroxide, OO -> water, O + CS(=O)(=O)OCC(O)CO: ΔH -267 kJ/mol
  broken: H-C in CS(=O)(=O)OCCCO 421, O-O in hydrogen peroxide, OO 210
  formed: H-O in water, O 496, C-O in CS(=O)(=O)OCC(O)CO 402